**Bonds broken and formed (computed, isolated molecules, 298.15 K, bond dissociation enthalpies in kcal/mol, ±0.6 kcal/mol)**

COC(=O)CS(=O)(=O)NC[N+](=O)[O-] + methane, C -> CS(=O)(=O)NC[N+](=O)[O-] + methyl acetate, COC(C)=O; broken S-C in COC(=O)CS(=O)(=O)NC[N+](=O)[O-] 69.7, C-H in methane, C 104.7; formed S-C in CS(=O)(=O)NC[N+](=O)[O-] 76.3, C-H in methyl acetate, COC(C)=O 98.5; ΔH 174.4 - 174.8 = -0.4 kcal/mol

CC(C)(C)C(C)(C)CS(C)(=O)=O + chloromethane, CCl -> neopentane, CC(C)(C)C + CC(C)(Cl)CS(C)(=O)=O; broken C-C in CC(C)(C)C(C)(C)CS(C)(=O)=O 74.9, C-Cl in chloromethane, CCl 83.6; formed C-C in neopentane, CC(C)(C)C 87.6, C-Cl in CC(C)(Cl)CS(C)(=O)=O 80.2; ΔH 158.5 - 167.8 = -9.3 kcal/mol